**Conformers (calculated, gas phase, atoms numbered as in the SMILES, hydrogens last, ±0.4 kJ/mol)**

O=C(OCC(=O)c1ncc[nH]1)c1ccncc1:

{"conformer": "1", "shape": "O1-C2-O3-C4 -4°; C2-O3-C4-C5 -73°; O3-C4-C5-O6 -4°; C4-C5-C7-N8 0°; O1-C2-C12-C13 -1°", "energy_above_the_lowest_kj_per_mol": 0.0}
{"conformer": "2", "shape": "O1-C2-O3-C4 0°; C2-O3-C4-C5 -180°; O3-C4-C5-O6 0°; C4-C5-C7-N8 0°; O1-C2-C12-C13 0°", "energy_above_the_lowest_kj_per_mol": 7.1}
{"conformer": "3", "shape": "O1-C2-O3-C4 4°; C2-O3-C4-C5 62°; O3-C4-C5-O6 -163°; C4-C5-C7-N8 1°; O1-C2-C12-C13 10°", "energy_above_the_lowest_kj_per_mol": 8.4}
{"conformer": "4", "shape": "O1-C2-O3-C4 10°; C2-O3-C4-C5 116°; O3-C4-C5-O6 140°; C4-C5-C7-N8 -3°; O1-C2-C12-C13 -170°", "energy_above_the_lowest_kj_per_mol": 10.2}
{"conformer": "5", "shape": "O1-C2-O3-C4 4°; C2-O3-C4-C5 160°; O3-C4-C5-O6 120°; C4-C5-C7-N8 -5°; O1-C2-C12-C13 7°", "energy_above_the_lowest_kj_per_mol": 12.7}

CC(=O)C[C@@H](F)OC(C)=O:

{"conformer": "1", "shape": "C1-C2-C4-C5 172°; C2-C4-C5-F6 172°; C4-C5-O7-C8 155°; C5-O7-C8-C9 -177°", "energy_above_the_lowest_kj_per_mol": 0.0}
{"conformer": "2", "shape": "C1-C2-C4-C5 -104°; C2-C4-C5-F6 63°; C4-C5-O7-C8 161°; C5-O7-C8-C9 178°", "energy_above_the_lowest_kj_per_mol": 3.5}
{"conformer": "3", "shape": "C1-C2-C4-C5 55°; C2-C4-C5-F6 -72°; C4-C5-O7-C8 156°; C5-O7-C8-C9 178°", "energy_above_the_lowest_kj_per_mol": 5.2}
{"conformer": "4", "shape": "C1-C2-C4-C5 41°; C2-C4-C5-F6 58°; C4-C5-O7-C8 160°; C5-O7-C8-C9 178°", "energy_above_the_lowest_kj_per_mol": 6.2}
{"conformer": "5", "shape": "C1-C2-C4-C5 -165°; C2-C4-C5-F6 70°; C4-C5-O7-C8 83°; C5-O7-C8-C9 176°", "energy_above_the_lowest_kj_per_mol": 7.1}

19
CC(=O)C[C@@H](F)OC(C)=O conformer 1, 0.0 kJ/mol
C 2.451 1.203 -1.528
C 1.410 0.224 -1.057
O 0.606 -0.281 -1.808
C 1.435 -0.110 0.421
C 0.258 -0.946 0.844
F 0.449 -1.352 2.143
O -0.883 -0.137 0.802
C -2.070 -0.791 0.621
C -3.192 0.194 0.526
O -2.160 -1.983 0.543
H 2.395 1.314 -2.605
H 2.292 2.167 -1.046
H 3.445 0.859 -1.238
H 1.462 0.806 1.011
H 2.355 -0.657 0.637
H 0.108 -1.833 0.236
H -3.181 0.849 1.394
H -4.134 -0.337 0.461
H -3.047 0.810 -0.359

19
CC(=O)C[C@@H](F)OC(C)=O conformer 2, 3.5 kJ/mol
C -1.455 1.304 2.722
C -1.560 1.358 1.226
O -1.919 2.345 0.625
C -1.154 0.110 0.455
C 0.206 0.323 -0.160
F 1.126 0.511 0.848
O 0.558 -0.837 -0.858
C 1.542 -0.687 -1.801
C 1.851 -2.004 -2.438
O 2.049 0.366 -2.056
H -0.428 1.060 2.996
H -2.090 0.505 3.108
H -1.746 2.256 3.154
H -1.872 -0.046 -0.348
H -1.113 -0.773 1.090
H 0.256 1.194 -0.808
H 2.633 -1.872 -3.175
H 0.953 -2.400 -2.907
H 2.165 -2.713 -1.674

19
CC(=O)C[C@@H](F)OC(C)=O conformer 3, 5.2 kJ/mol
C -1.960 -1.599 0.261
C -1.929 -0.157 0.686
O -2.792 0.627 0.360
C -0.789 0.307 1.580
C 0.593 0.025 1.044
F 0.872 -1.321 1.111
O 0.628 0.405 -0.305
C 1.865 0.704 -0.814
C 1.755 1.047 -2.265
O 2.864 0.693 -0.154
H -1.130 -1.796 -0.418
H -1.826 -2.254 1.121
H -2.903 -1.806 -0.235
H -0.900 1.380 1.722
H -0.871 -0.184 2.552
H 1.375 0.537 1.598
H 2.744 1.228 -2.668
H 1.270 0.232 -2.797
H 1.133 1.932 -2.379

19
CC(=O)C[C@@H](F)OC(C)=O conformer 4, 6.2 kJ/mol
C -2.129 -2.120 -0.285
C -2.466 -0.664 -0.101
O -3.583 -0.235 -0.280
C -1.358 0.267 0.360
C -0.028 0.002 -0.293
F -0.167 0.103 -1.657
O 0.865 0.996 0.130
C 2.194 0.696 -0.006
C 3.032 1.858 0.424
O 2.591 -0.362 -0.403
H -1.598 -2.505 0.586
H -1.472 -2.235 -1.148
H -3.041 -2.684 -0.447
H -1.239 0.139 1.438
H -1.664 1.293 0.167
H 0.389 -0.981 -0.089
H 4.078 1.630 0.258
H 2.854 2.057 1.479
H 2.741 2.745 -0.133

O=C(CO)NCO:

{"conformer": "1", "shape": "O1-C2-C3-O4 3°; C2-C3-O4-H10 -3°; O1-C2-N5-C6 -6°; C2-N5-C6-O7 -67°; N5-C6-O7-H14 70°; hydrogen bond O4-H···O1 2.01 Å", "energy_above_the_lowest_kj_per_mol": 0.0}
{"conformer": "2", "shape": "O1-C2-C3-O4 -179°; C2-C3-O4-H10 177°; O1-C2-N5-C6 4°; C2-N5-C6-O7 63°; N5-C6-O7-H14 -67°; hydrogen bond O7-H···O1 2.30 Å", "energy_above_the_lowest_kj_per_mol": 1.8}
{"conformer": "3", "shape": "O1-C2-C3-O4 -169°; C2-C3-O4-H10 91°; O1-C2-N5-C6 4°; C2-N5-C6-O7 64°; N5-C6-O7-H14 -68°", "energy_above_the_lowest_kj_per_mol": 2.6}
{"conformer": "4", "shape": "O1-C2-C3-O4 1°; C2-C3-O4-H10 -1°; O1-C2-N5-C6 -172°; C2-N5-C6-O7 73°; N5-C6-O7-H14 65°; hydrogen bond O4-H···O1 1.98 Å", "energy_above_the_lowest_kj_per_mol": 14.0}

14
O=C(CO)NCO conformer 1, 0.0 kJ/mol
O -0.215 -1.374 -0.379
C -0.213 -0.152 -0.437
C -1.130 0.573 -1.403
O -1.933 -0.344 -2.086
N 0.604 0.606 0.328
C 1.419 -0.043 1.332
O 0.668 -0.610 2.370
H -0.514 1.147 -2.102
H -1.750 1.280 -0.845
H -1.639 -1.215 -1.785
H 0.411 1.589 0.411
H 2.020 -0.800 0.829
H 2.067 0.705 1.776
H 0.204 -1.363 1.991

14
O=C(CO)NCO conformer 2, 1.8 kJ/mol
O 1.703 -0.023 -0.249
C 0.528 -0.355 -0.171
C 0.038 -1.607 -0.863
O -1.354 -1.767 -0.650
N -0.391 0.351 0.514
C 0.009 1.603 1.116
O 0.401 2.560 0.170
H 0.611 -2.444 -0.461
H 0.277 -1.501 -1.922
H -1.655 -2.536 -1.134
H -1.357 0.097 0.410
H 0.822 1.396 1.812
H -0.841 2.008 1.654
H 1.210 2.219 -0.226

14
O=C(CO)NCO conformer 3, 2.6 kJ/mol
O -1.492 0.277 -0.827
C -0.417 -0.219 -0.521
C -0.069 -1.642 -0.915
O 1.095 -2.140 -0.278
N 0.532 0.453 0.159
C 0.247 1.794 0.614
O -0.790 1.834 1.557
H 0.117 -1.647 -1.988
H -0.944 -2.262 -0.726
H 0.834 -2.570 0.538
H 1.342 -0.056 0.468
H 1.137 2.188 1.094
H -0.004 2.401 -0.256
H -1.589 1.587 1.079

14
O=C(CO)NCO conformer 4, 14.0 kJ/mol
O -2.154 0.088 0.618
C -1.009 -0.079 0.241
C -0.712 -0.268 -1.236
O -1.900 -0.197 -1.969
N 0.039 -0.126 1.109
C 1.423 -0.147 0.728
O 1.909 1.082 0.236
H -0.233 -1.242 -1.379
H -0.008 0.501 -1.560
H -2.597 -0.062 -1.311
H -0.205 0.055 2.068
H 1.994 -0.480 1.594
H 1.574 -0.856 -0.080
H 1.879 1.731 0.942

C[Si](C)(C)CO/C=C\Cc1ccccc1:

{"conformer": "1", "shape": "C1-Si2-C5-O6 -179°; Si2-C5-O6-C7 -179°; C5-O6-C7-C8 -164°; C7-C8-C9-C10 -98°; C8-C9-C10-C11 59°", "energy_above_the_lowest_kj_per_mol": 0.0}
{"conformer": "2", "shape": "C1-Si2-C5-O6 58°; Si2-C5-O6-C7 -177°; C5-O6-C7-C8 179°; C7-C8-C9-C10 -98°; C8-C9-C10-C11 -118°", "energy_above_the_lowest_kj_per_mol": 0.0}
{"conformer": "3", "shape": "C1-Si2-C5-O6 63°; Si2-C5-O6-C7 175°; C5-O6-C7-C8 -170°; C7-C8-C9-C10 98°; C8-C9-C10-C11 119°", "energy_above_the_lowest_kj_per_mol": 0.3}
{"conformer": "4", "shape": "C1-Si2-C5-O6 -47°; Si2-C5-O6-C7 94°; C5-O6-C7-C8 -163°; C7-C8-C9-C10 77°; C8-C9-C10-C11 -110°", "energy_above_the_lowest_kj_per_mol": 2.2}
{"conformer": "5", "shape": "C1-Si2-C5-O6 -60°; Si2-C5-O6-C7 89°; C5-O6-C7-C8 -160°; C7-C8-C9-C10 118°; C8-C9-C10-C11 96°", "energy_above_the_lowest_kj_per_mol": 3.6}

c1ccc(Cc2cc(-c3ccccc3)on2)cc1:

{"conformer": "1", "shape": "C3-C4-C5-C6 57°; C4-C5-C6-C7 61°; C7-C8-C9-C10 2°", "energy_above_the_lowest_kj_per_mol": 0.0}
{"conformer": "2", "shape": "C3-C4-C5-C6 -120°; C4-C5-C6-C7 61°; C7-C8-C9-C10 175°", "energy_above_the_lowest_kj_per_mol": 0.0}
{"conformer": "3", "shape": "C3-C4-C5-C6 113°; C4-C5-C6-C7 -58°; C7-C8-C9-C10 -180°", "energy_above_the_lowest_kj_per_mol": 0.1}
{"conformer": "4", "shape": "C3-C4-C5-C6 -120°; C4-C5-C6-C7 66°; C7-C8-C9-C10 -180°", "energy_above_the_lowest_kj_per_mol": 0.2}

NS(=O)(=O)[C@@H](C1CCC1)N(c1cccnn1)c1c[nH]nn1:

{"conformer": "1", "shape": "H22-N1-S2-O3 -35°; N1-S2-C5-C6 -37°; S2-C5-C6-C7 -65°; S2-C5-N10-C11 -72°; C5-N10-C11-C12 -171°; hydrogen bond N1-H···N16 2.09 Å", "energy_above_the_lowest_kj_per_mol": 0.0}
{"conformer": "2", "shape": "H22-N1-S2-O3 -173°; N1-S2-C5-C6 173°; S2-C5-C6-C7 39°; S2-C5-N10-C11 99°; C5-N10-C11-C12 169°", "energy_above_the_lowest_kj_per_mol": 6.7}
{"conformer": "3", "shape": "H22-N1-S2-O3 37°; N1-S2-C5-C6 -92°; S2-C5-C6-C7 -75°; S2-C5-N10-C11 100°; C5-N10-C11-C12 -30°; hydrogen bond N1-H···N21 2.15 Å", "energy_above_the_lowest_kj_per_mol": 12.3}
{"conformer": "4", "shape": "H22-N1-S2-O3 -46°; N1-S2-C5-C6 -169°; S2-C5-C6-C7 -69°; S2-C5-N10-C11 -57°; C5-N10-C11-C12 -74°; hydrogen bond N1-H···N16 2.25 Å", "energy_above_the_lowest_kj_per_mol": 19.1}
{"conformer": "5", "shape": "H22-N1-S2-O3 -36°; N1-S2-C5-C6 -33°; S2-C5-C6-C7 -166°; S2-C5-N10-C11 -55°; C5-N10-C11-C12 163°; hydrogen bond N1-H···N16 2.13 Å", "energy_above_the_lowest_kj_per_mol": 25.5}